**Deprotonation enthalpies of CCNS(=O)(=O)CC(C)=O, calculated (gas phase, 298.15 K, ±2 kJ/mol)**

ion formed: atom, deprotonation enthalpy (kJ/mol)
- CCNS(=O)(=O)[CH-]C(C)=O: C, 1422.4
- CC[N-]S(=O)(=O)CC(C)=O: N, 1427.1
- [CH2-]C(=O)CS(=O)(=O)NCC: C, 1446.8